Bond strengths of N#Cc1cc2cccc(F)c2[nH]1 (calculated, isolated molecules, 298.15 K, ±0.5 kcal/mol)

| bond | radicals formed | bond dissociation enthalpy (kcal/mol) |
| --- | --- | --- |
| N-H | N#CC1=Cc2cccc(F)c2[N]1 + hydrogen atom ([H]) | 94.6 |
| C-H | N#Cc1cc2c[c]cc(F)c2[nH]1 + hydrogen atom ([H]) | 113.6 |
| C-H | N#Cc1cc2[c]ccc(F)c2[nH]1 + hydrogen atom ([H]) | 114.5 |
| C-H | N#Cc1cc2cc[c]c(F)c2[nH]1 + hydrogen atom ([H]) | 115.6 |
| C-H | N#Cc1[c]c2cccc(F)c2[nH]1 + hydrogen atom ([H]) | 121.2 |
| C-F | N#Cc1cc2ccc[c]c2[nH]1 + fluorine atom ([F]) | 125.8 |
| C-C | [C]#N + Fc1cccc2c[c][nH]c12 | 139.1 |